## Computed tautomers (gas phase, 298.15 K, ±0.6 kcal/mol)

tautomer A: tautomer B; ΔH (A to B) (kcal/mol); ΔG (A to B) (kcal/mol)
CC(=O)NCC(=O)N(C)CC(=O)O: C=C(O)NC=C(O)N(C)C=C(O)O; 68.4; 69.3
CC(=O)NCC(=O)N(C)CC(=O)O: CC(=O)NC=C(O)N(C)C=C(O)O; 41.8; 43.5
CC(=O)NCC(=O)N(C)CC(=O)O: C=C(O)NCC(=O)N(C)C=C(O)O; 47.5; 48.9
CC(=O)NCC(=O)N(C)CC(=O)O: CC(=O)NCC(=O)N(C)C=C(O)O; 23.2; 23.6
N#Cc1ccc(CCC(N)=O)cc1: N#Cc1ccc(CC=C(N)O)cc1; 23.9; 24.3
N#Cc1ccc(CCC(N)=O)cc1: N#Cc1ccc(CCC(=N)O)cc1; 12.4; 12.9
C#CC(C=C)NC(=O)c1ccccc1: C#CC(C=C)N=C(O)c1ccccc1; 12.9; 13.4
CP(C)CC(=NO)c1ccccc1: CP(C)CC(N=O)c1ccccc1; 19.1; 18.2
COC(=O)CC=Cc1cccc(C)c1: COC(O)=CC=Cc1cccc(C)c1; 19.1; 19.4
COC(=O)CC=COO: COC(O)=CC=COO; 22.2; 20.5